Reaction energies, calculated (gas phase, 298.15 K, ±2 to 5 kJ/mol)

reaction,type,ΔH (kJ/mol),Gibbs energy of reaction (kJ/mol)
COC(Cl)CC(=O)Br + Cl = COCCC(=O)Br + ClCl,reverse of the chlorination of a saturated carbon,139.2,136.8
COCC(Cl)C(=O)Br + Cl = COCCC(=O)Br + ClCl,reverse of the chlorination of a saturated carbon,103.4,101.1
CCC(=O)Br + COC = COCCC(=O)Br + C,reverse of the exchange of groups with methane,-18.9,-11.2
CCCOC + O=CBr = COCCC(=O)Br + C,reverse of the exchange of groups with methane,-46.2,-37.5
COCCC(=O)Cl + Br = COCCC(=O)Br + Cl,reverse of the exchange of bromine for chlorine,-4.8,-4.4
C#CC + CC(=O)NCF = C#CCC(=O)NCF + C,reverse of the exchange of groups with methane,-7.2,0.6
C#CCC + O=CNCF = C#CCC(=O)NCF + C,reverse of the exchange of groups with methane,-37.4,-29.3
C#CCC(=O)NC(F)Cl + Cl = C#CCC(=O)NCF + ClCl,reverse of the chlorination of a saturated carbon,121.3,118.9
C#CC(Cl)C(=O)NCF + Cl = C#CCC(=O)NCF + ClCl,reverse of the chlorination of a saturated carbon,92.0,89.7
C=CCC(=O)NCF = C#CCC(=O)NCF + [H][H],reverse of the hydrogenation of the C#C bond to C=C,168.4,131.4
C#CCC(=O)O + NCF = C#CCC(=O)NCF + O,reverse of the hydrolysis of the C(=O)-N bond,-16.7,-11.7
N#CC(O)C1CC(=O)N(C(=O)O)C1 = O=CC1CC(=O)N(C(=O)O)C1 + C#N,reverse of the addition of hydrogen cyanide to the carbonyl group,59.2,12.6
COC(O)C1CC(=O)N(C(=O)O)C1 = O=CC1CC(=O)N(C(=O)O)C1 + CO,reverse of the addition of methanol to the carbonyl group,60.7,7.4
C=O + CC1CC(=O)N(C(=O)O)C1 = O=CC1CC(=O)N(C(=O)O)C1 + C,reverse of the exchange of groups with methane,-30.9,-26.4
O=CC1(Cl)CC(=O)N(C(=O)O)C1 + Cl = O=CC1CC(=O)N(C(=O)O)C1 + ClCl,reverse of the chlorination of a saturated carbon,118.9,116.8
O=C(O)N1CC(CO)CC1=O = O=CC1CC(=O)N(C(=O)O)C1 + [H][H],reverse of the hydrogenation of the C=O bond,82.8,46.6
CNC(=O)N1CC(C=O)CC1=O + O = O=CC1CC(=O)N(C(=O)O)C1 + CN,reverse of the condensation of the acid with methylamine,39.7,38.4
CN=CC1CC(=O)N(C(=O)O)C1 + O = O=CC1CC(=O)N(C(=O)O)C1 + CN,reverse of the imine formation with methylamine,31.8,24.8
COC(=O)N1CC(C=O)CC1=O + O = O=CC1CC(=O)N(C(=O)O)C1 + CO,reverse of the esterification with methanol,-3.3,-5.3
CC(S)(Cl)Cc1nn[nH]n1 = CC(S)=Cc1nn[nH]n1 + Cl,reverse of the addition of hydrogen chloride to the C=C bond,34.2,-12.4
CC(S)(Br)Cc1nn[nH]n1 = CC(S)=Cc1nn[nH]n1 + Br,reverse of the addition of hydrogen bromide to the C=C bond,41.5,-5.5
SC(=Cc1nn[nH]n1)CCl + Cl = CC(S)=Cc1nn[nH]n1 + ClCl,reverse of the chlorination of a saturated carbon,105.5,103.7
CC(S)C(O)c1nn[nH]n1 = CC(S)=Cc1nn[nH]n1 + O,reverse of the addition of water to the C=C bond,14.3,-33.5
CC(S)Cc1nn[nH]n1 = CC(S)=Cc1nn[nH]n1 + [H][H],reverse of the hydrogenation of the C=C bond,96.4,62.0
CC(S)(Br)C(Br)c1nn[nH]n1 = CC(S)=Cc1nn[nH]n1 + BrBr,reverse of the addition of bromine to the C=C bond,68.9,19.8
CC(O)(S)Cc1nn[nH]n1 = CC(S)=Cc1nn[nH]n1 + O,reverse of the addition of water to the C=C bond,38.5,-10.1
CC + SC=Cc1nn[nH]n1 = CC(S)=Cc1nn[nH]n1 + C,reverse of the exchange of groups with methane,-26.6,-24.0
CC(=NO)c1cnnc(Cl)n1 + Cl = CC(=NO)c1cnncn1 + ClCl,reverse of the chlorination of the aromatic ring,119.6,116.8
CC(=NO)c1cnnc([N+](=O)[O-])n1 + O = CC(=NO)c1cnncn1 + O[N+](=O)[O-],reverse of the nitration of the aromatic ring with nitric acid,94.0,88.5
ON=C(CCl)c1cnncn1 + Cl = CC(=NO)c1cnncn1 + ClCl,reverse of the chlorination of a saturated carbon,92.1,88.2
CC(=NO)c1ncnnc1[N+](=O)[O-] + O = CC(=NO)c1cnncn1 + O[N+](=O)[O-],reverse of the nitration of the aromatic ring with nitric acid,83.8,78.2
CC(=NO)c1ncnnc1Cl + Cl = CC(=NO)c1cnncn1 + ClCl,reverse of the chlorination of the aromatic ring,99.5,97.4
CC + ON=Cc1cnncn1 = CC(=NO)c1cnncn1 + C,reverse of the exchange of groups with methane,-34.7,-31.9
CC(NO)c1cnncn1 = CC(=NO)c1cnncn1 + [H][H],reverse of the hydrogenation of the C=N bond,47.9,10.8
OB(O)NC(Cl)C1CC1 + Cl = OB(O)NCC1CC1 + ClCl,reverse of the chlorination of a saturated carbon,144.3,141.1
CC(C)CNB(O)O = OB(O)NCC1CC1 + [H][H],reverse of the opening of the three-membered ring with hydrogen,158.4,125.1
OB(O)NCC1(Cl)CC1 + Cl = OB(O)NCC1CC1 + ClCl,reverse of the chlorination of a saturated carbon,119.8,117.2
CC1CC1 + CNB(O)O = OB(O)NCC1CC1 + C,reverse of the exchange of groups with methane,-21.3,-11.9
CCCCNB(O)O = OB(O)NCC1CC1 + [H][H],reverse of the opening of the three-membered ring with hydrogen,146.8,113.7
CC(C)(C)CNS(=O)(=O)c1cccc(C(C)(C)Cl)c1 + Cl = CC(C)c1cccc(S(=O)(=O)NCC(C)(C)C)c1 + ClCl,reverse of the chlorination of a saturated carbon,129.9,123.9
CCC + Cc1cccc(S(=O)(=O)NCC(C)(C)C)c1 = CC(C)c1cccc(S(=O)(=O)NCC(C)(C)C)c1 + C,reverse of the exchange of groups with methane,-17.6,-6.1
CC(C)c1cc([N+](=O)[O-])cc(S(=O)(=O)NCC(C)(C)C)c1 + O = CC(C)c1cccc(S(=O)(=O)NCC(C)(C)C)c1 + O[N+](=O)[O-],reverse of the nitration of the aromatic ring with nitric acid,121.6,115.1
CC + CCc1cccc(S(=O)(=O)NCC(C)(C)C)c1 = CC(C)c1cccc(S(=O)(=O)NCC(C)(C)C)c1 + C,reverse of the exchange of groups with methane,-16.8,-11.2
CC(C)c1cccc(S(=O)(=O)NCC(C)(C)C)c1Cl + Cl = CC(C)c1cccc(S(=O)(=O)NCC(C)(C)C)c1 + ClCl,reverse of the chlorination of the aromatic ring,109.7,104.2
CC(C)c1ccc(Cl)c(S(=O)(=O)NCC(C)(C)C)c1 + Cl = CC(C)c1cccc(S(=O)(=O)NCC(C)(C)C)c1 + ClCl,reverse of the chlorination of the aromatic ring,113.4,109.7
CC(C)c1ccc([N+](=O)[O-])c(S(=O)(=O)NCC(C)(C)C)c1 + O = CC(C)c1cccc(S(=O)(=O)NCC(C)(C)C)c1 + O[N+](=O)[O-],reverse of the nitration of the aromatic ring with nitric acid,106.6,98.8
CC(CCl)c1cccc(S(=O)(=O)NCC(C)(C)C)c1 + Cl = CC(C)c1cccc(S(=O)(=O)NCC(C)(C)C)c1 + ClCl,reverse of the chlorination of a saturated carbon,117.9,114.4
CC(C)N1C(=O)CC(Cl)CC1Cl + Cl = CC(C)N1CCC(Cl)CC1=O + ClCl,reverse of the chlorination of a saturated carbon,134.0,129.4
CC(C)N1CC=CCC1=O + Cl = CC(C)N1CCC(Cl)CC1=O,reverse of the loss of hydrogen chloride,-60.9,-13.5
CC(C)N1CCC(O)CC1=O + Cl = CC(C)N1CCC(Cl)CC1=O + O,reverse of the exchange of chlorine for hydroxyl,-19.8,-21.3
CC(C)N1CCC(Cl)C(Cl)C1=O + Cl = CC(C)N1CCC(Cl)CC1=O + ClCl,reverse of the chlorination of a saturated carbon,112.4,109.4
CC(C)N1CCC=CC1=O + Cl = CC(C)N1CCC(Cl)CC1=O,reverse of the loss of hydrogen chloride,-55.4,-9.4
CC + CCN1CCC(Cl)CC1=O = CC(C)N1CCC(Cl)CC1=O + C,reverse of the exchange of groups with methane,-16.1,-11.1